## Bond strengths of C=C(c1cccc(SC2CC3NCCC3(C)S2)c1)[N+](=O)[O-] (computed, gas phase, 298.15 K, some bonds left out, from a machine-learned potential, ±3 kJ/mol)

bond  radicals formed                                                        bond dissociation enthalpy (kJ/mol)
C-C   C=[C][N+](=O)[O-] + CC12CCNC1CC(Sc1c[c]ccc1)S2                         504.5
C-S   C=C(c1c[c]ccc1)[N+](=O)[O-] + CC12CCNC1CC([S])S2                       360.5
C-S   C=C(c1cccc([S])c1)[N+](=O)[O-] + CC12CCNC1C[CH]S2                      255.5
C-C   C=C(c1cccc(SC2CC3NCC[C]3S2)c1)[N+](=O)[O-] + [CH3] (methyl radical)    361.4
C-H   [CH]=C(c1cccc(SC2CC3NCCC3(C)S2)c1)[N+](=O)[O-] + [H] (hydrogen atom)   479.1
C-H   C=C(c1[c]ccc(SC2CC3NCCC3(C)S2)c1)[N+](=O)[O-] + [H] (hydrogen atom)    476.4
C-H   C=C(c1c[c]cc(SC2CC3NCCC3(C)S2)c1)[N+](=O)[O-] + [H] (hydrogen atom)    476.3
C-H   C=C(c1cc[c]c(SC2CC3NCCC3(C)S2)c1)[N+](=O)[O-] + [H] (hydrogen atom)    478.7
C-H   C=C(c1cccc(S[C]2CC3NCCC3(C)S2)c1)[N+](=O)[O-] + [H] (hydrogen atom)    366.7
C-H   C=C(c1cccc(SC2[CH]C3NCCC3(C)S2)c1)[N+](=O)[O-] + [H] (hydrogen atom)   413.0
C-H   C=C(c1cccc(SC2C[C]3NCCC3(C)S2)c1)[N+](=O)[O-] + [H] (hydrogen atom)    380.3
N-H   C=C(c1cccc(SC2CC3[N]CCC3(C)S2)c1)[N+](=O)[O-] + [H] (hydrogen atom)    385.2
C-H   C=C(c1cccc(SC2CC3N[CH]CC3(C)S2)c1)[N+](=O)[O-] + [H] (hydrogen atom)   384.7
C-H   C=C(c1cccc(SC2CC3NC[CH]C3(C)S2)c1)[N+](=O)[O-] + [H] (hydrogen atom)   404.4
C-H   [CH2]C12CCNC1CC(Sc1cccc(C(=C)[N+](=O)[O-])c1)S2 + [H] (hydrogen atom)  425.1
C-H   C=C(c1[c]c(SC2CC3NCCC3(C)S2)ccc1)[N+](=O)[O-] + [H] (hydrogen atom)    471.2